# Conformers (computed, isolated molecules, atoms numbered as in the SMILES, hydrogens last, ±0.004 eV)

## NN[C@@]12CCC[C@@H]1CO[C@@H](C=O)N2

| conformer | shape | relative energy (eV) |
| --- | --- | --- |
| 1 | H14-N1-N2-C3 -92°; N1-N2-C3-C4 72°; O9-C10-C11-O12 120°; N2 on C3 equatorial; C4 on C3 axial; C6 on C7 equatorial; C11 on C10 equatorial | 0.000 |
| 2 | H14-N1-N2-C3 -93°; N1-N2-C3-C4 72°; O9-C10-C11-O12 110° | 0.028 |
| 3 | H14-N1-N2-C3 -93°; N1-N2-C3-C4 72°; O9-C10-C11-O12 -123°; N2 on C3 equatorial; C4 on C3 axial; C6 on C7 equatorial; C11 on C10 equatorial | 0.044 |
| 4 | H14-N1-N2-C3 -93°; N1-N2-C3-C4 72°; O9-C10-C11-O12 3°; N2 on C3 equatorial; C4 on C3 axial; C6 on C7 equatorial; C11 on C10 equatorial | 0.077 |
| 5 | H14-N1-N2-C3 -101°; N1-N2-C3-C4 177°; O9-C10-C11-O12 -1°; N2 on C3 equatorial; C4 on C3 axial; C6 on C7 equatorial; C11 on C10 equatorial | 0.082 |

## NN[C@@]12CCCC[C@@H]1CCC[C@@H]2F

| conformer | shape | relative energy (eV) |
| --- | --- | --- |
| 1 | H14-N1-N2-C3 -89°; N1-N2-C3-C4 58°; N2 on C3 axial; C12 on C3 equatorial; C9 on C8 axial; N2 on C3 equatorial; C4 on C3 axial; C7 on C8 equatorial; F13 on C12 equatorial | 0.000 |
| 2 | H14-N1-N2-C3 94°; N1-N2-C3-C4 -172°; N2 on C3 axial; C12 on C3 equatorial; C9 on C8 axial; N2 on C3 equatorial; C4 on C3 axial; C7 on C8 equatorial; F13 on C12 equatorial | 0.063 |
| 3 | H14-N1-N2-C3 -89°; N1-N2-C3-C4 -177°; N2 on C3 axial; C12 on C3 equatorial; C9 on C8 axial; N2 on C3 equatorial; C4 on C3 axial; C7 on C8 equatorial; F13 on C12 equatorial | 0.110 |
| 4 | H14-N1-N2-C3 -153°; N1-N2-C3-C4 -51°; N2 on C3 axial; C12 on C3 equatorial; C9 on C8 axial; N2 on C3 equatorial; C4 on C3 axial; C7 on C8 equatorial; F13 on C12 equatorial | 0.199 |